Isomers, calculated (gas phase, 298.15 K):

**C14H25NO (±0.3 kcal/mol)**

| isomer | ΔH relative to the lowest isomer listed (kcal/mol) |
| --- | --- |
| C1CCC(CN[C@@H]2C[C@H]3CCCO[C@@H]3C2)C1 | 1.4 |
| C1CCC(CN[C@@H]2C[C@H]3CCCO[C@H]3C2)C1 | 0.7 |
| C1CCC(CN[C@@H]2C[C@@H]3CCCO[C@@H]3C2)C1 | 0.0 |
| C1CCC(CN[C@@H]2C[C@@H]3CCCO[C@H]3C2)C1 | 1.4 |

**C16H13F4N3S (±0.3 kcal/mol)**

| isomer | ΔH relative to the lowest isomer listed (kcal/mol) |
| --- | --- |
| CS[C@@H]1C[C@@H](C#Cc2ccc(F)nc2C(F)(F)F)Cc2[nH]ncc21 | 0.0 |
| CS[C@@H]1C[C@H](C#Cc2ccc(F)nc2C(F)(F)F)Cc2[nH]ncc21 | 0.4 |

**C14H20OS (±0.7 kcal/mol)**

| isomer | ΔH relative to the lowest isomer listed (kcal/mol) |
| --- | --- |
| Cc1ccc([C@H]2CC[C@H]([S@@](C)=O)CC2)cc1 | 1.7 |
| C[S@@](=O)[C@H]1CC[C@H](Cc2ccccc2)CC1 | 3.0 |
| COc1ccc([C@H]2CC[C@H](SC)CC2)cc1 | 0.0 |
| CO[C@@H]1C[C@@H](SC)CC[C@@H]1c1ccccc1 | 1.8 |

**C9H14O3 (±0.2 kcal/mol)**

| isomer | ΔH relative to the lowest isomer listed (kcal/mol) |
| --- | --- |
| CC(=O)O[C@@H]1CC[C@@H](C(C)=O)C1 | 0.6 |
| CC(=O)O[C@@H]1CC[C@H](C(C)=O)C1 | 0.0 |